## Electron affinities of radicals, calculated (isolated molecules, 298.15 K, machine-learned potential, ±2 kJ/mol)

radical,anion,electron affinity (kJ/mol)
[NH]c1nc(C(N)=O)c[nH]1,[NH-]c1nc(C(N)=O)c[nH]1,191.0
NC(=O)C1=C[N]C(N)=N1,NC(=O)c1c[n-]c(N)n1,239.9
[NH]C(=O)c1c[nH]c(N)n1,[NH-]C(=O)c1c[nH]c(N)n1,253.7
[NH]C(=O)c1c[nH]c(C(N)=O)n1,[NH-]C(=O)c1c[nH]c(C(N)=O)n1,292.2
[NH]C(=O)c1c[nH]c(C=O)n1,[NH-]C(=O)c1c[nH]c(C=O)n1,302.0
NC(=O)C1=NC(c2ccccc2)=C[N]1,NC(=O)c1nc(-c2ccccc2)c[n-]1,306.7
[NH]C(=O)c1c[nH]c(C(=O)O)n1,[NH-]C(=O)c1c[nH]c(C(=O)O)n1,316.4
[NH]C(=O)c1nc(-c2ccccc2)c[nH]1,[NH-]C(=O)c1nc(-c2ccccc2)c[nH]1,318.6
[NH]C(=O)c1nc(Br)c[nH]1,[NH-]C(=O)c1nc(Br)c[nH]1,330.9
NC(=O)C1=NC(Br)=C[N]1,NC(=O)c1nc(Br)c[n-]1,332.8
[NH]C(=O)c1nc(C(N)=O)c[nH]1,[NH-]C(=O)c1nc(C(N)=O)c[nH]1,344.2
NC(=O)c1nc(C([O])=O)c[nH]1,NC(=O)c1nc(C(=O)[O-])c[nH]1,350.4
NC(=O)C1=C[N]C(C(N)=O)=N1,NC(=O)c1c[n-]c(C(N)=O)n1,352.3
NC(=O)C1=C[N]C(C=O)=N1,NC(=O)c1c[n-]c(C=O)n1,366.2
[NH]C(=O)c1nc(C(=O)O)c[nH]1,[NH-]C(=O)c1nc(C(=O)O)c[nH]1,369.4
NC(=O)C1=C[N]C(C(F)(F)F)=N1,NC(=O)c1c[n-]c(C(F)(F)F)n1,372.5
NC(=O)C1=C[N]C(C(=O)O)=N1,NC(=O)c1c[n-]c(C(=O)O)n1,388.1
NC(=O)C1=NC(C(=O)O)=C[N]1,NC(=O)c1nc(C(=O)O)c[n-]1,389.4
NC(=O)c1c[nH]c(C([O])=O)n1,NC(=O)c1c[nH]c(C(=O)[O-])n1,408.7